## Electron affinities of radicals (computed, gas phase, 298.15 K, ±0.02 eV)

radical: anion | electron affinity (eV)
[N-]=[N+]=CC(=O)[CH]CF: [N-]=[N+]=CC(=O)[CH-]CF | 2.364
O=C1OC(C(F)(F)F)C[C]1C1CC1: O=C1OC(C(F)(F)F)C[C-]1C1CC1 | 1.962
CCC1=CC(C(C)C)=N[N]1: CCc1cc(C(C)C)n[n-]1 | 2.671
COC(=O)c1ccc(Cl)c(C[O])c1: COC(=O)c1ccc(Cl)c(C[O-])c1 | 2.483